# Computed reaction enthalpies from bond strengths (isolated molecules, 298.15 K, bond dissociation enthalpies in kJ/mol, machine-learned potential, ±2 kJ/mol)

COCC(C)F + ClCl (chlorine) -> COC(Cl)C(C)F + Cl (hydrogen chloride): ΔH -140.3 kJ/mol
  broken: C-H in COCC(C)F 395.4, Cl-Cl in ClCl (chlorine) 242.0
  formed: C-Cl in COC(Cl)C(C)F 346.6, H-Cl in Cl (hydrogen chloride) 431.1

COCC(F)C1CO1 + ClCl (chlorine) -> COCC(F)(Cl)C1CO1 + Cl (hydrogen chloride): ΔH -130.2 kJ/mol
  broken: C-H in COCC(F)C1CO1 408.3, Cl-Cl in ClCl (chlorine) 242.0
  formed: C-Cl in COCC(F)(Cl)C1CO1 349.4, H-Cl in Cl (hydrogen chloride) 431.1